Geometry and vibrations of C=C[C@@H]1N[C@H](Sc2cccc(C)c2)CC[C@H]1Br, C14H18BrNS (computed, gas phase, Å, at the energy minimum)

Frequencies (harmonic, cm-1): 12, 33, 35, 37, 64, 82, 135, 151, 171, 188, 209, 226, 248, 264, 286, 357, 373, 405, 412, 432, 444, 474, 495, 512, 527, 565, 683, 694, 704, 739, 783, 797, 814, 872, 877, 904, 910, 924, 948, 966, 995, 997, 1010, 1011, 1014, 1017, 1057, 1065, 1106, 1121, 1129, 1132, 1146, 1164, 1188, 1198, 1221, 1244, 1254, 1280, 1299, 1305, 1318, 1322, 1338, 1348, 1361, 1377, 1398, 1418, 1442, 1456, 1474, 1485, 1497, 1498, 1501, 1515, 1620, 1642, 1698, 2942, 2953, 3038, 3040, 3052, 3094, 3105, 3107, 3111, 3129, 3145, 3157, 3173, 3177, 3193, 3221, 3240, 3516
Zero-point energy: 182.7 kcal/mol
Entropy at 298.15 K (vibrations below 60 cm^-1 counted as 60): 568.2 J/(mol K)
Rotational constants (GHz): 0.645, 0.147, 0.140

35
C=C[C@@H]1N[C@H](Sc2cccc(C)c2)CC[C@H]1Br C14H18BrNS
C -3.109 -3.990 -0.277
C -2.423 -2.920 -0.671
C -0.983 -2.691 -0.343
N -0.895 -1.502 0.515
C 0.455 -1.244 0.996
S 0.455 0.058 2.260
C 0.235 1.532 1.300
C -0.934 1.768 0.575
C -1.056 2.946 -0.151
C -0.038 3.894 -0.136
C 1.124 3.681 0.604
C 2.208 4.721 0.652
C 1.252 2.486 1.309
C 1.359 -0.950 -0.186
C 1.308 -2.103 -1.187
C -0.128 -2.399 -1.573
Br -0.167 -3.922 -2.791
H -2.634 -4.782 0.288
H -4.155 -4.109 -0.518
H -2.908 -2.133 -1.237
H -0.574 -3.588 0.148
H -1.521 -1.613 1.303
H 0.863 -2.103 1.552
H -1.719 1.028 0.569
H -1.952 3.129 -0.727
H -0.148 4.810 -0.702
H 2.315 5.220 -0.310
H 3.166 4.277 0.916
H 1.977 5.483 1.397
H 2.155 2.284 1.871
H 2.381 -0.797 0.162
H 1.023 -0.026 -0.661
H 1.741 -3.003 -0.743
H 1.892 -1.868 -2.076
H -0.567 -1.574 -2.130